Conformers of C=Cc1cnccc1N (calculated, isolated molecules, atoms numbered as in the SMILES, hydrogens last, ±0.004 eV)

conformer: shape, ΔE (eV)
1: C1-C2-C3-C4 152°; C7-C8-N9-H16 22°, 0.000
2: C1-C2-C3-C4 -39°; C7-C8-N9-H16 18°, 0.001
3: C1-C2-C3-C4 -39°; C7-C8-N9-H16 -25°, 0.032